**Bond dissociation enthalpies of C=CC(NC=CC)NC(C)=O (computed, gas phase, 298.15 K, ±0.5 kcal/mol)**

bond: radicals formed, bond dissociation enthalpy (kcal/mol)
C-N: C=C[CH]NC(C)=O + CC=C[NH], 52.0
C-N: C=C[CH]NC=CC + CC([NH])=O, 75.9
C-H: C=C[C](NC=CC)NC(C)=O + hydrogen atom ([H]), 76.3
N-H: C=CC([N]C=CC)NC(C)=O + hydrogen atom ([H]), 84.6
C-H: [CH2]C=CNC(C=C)NC(C)=O + hydrogen atom ([H]), 85.2
C-C: C=CC(N[C]=O)NC=CC + methyl radical ([CH3]), 89.0
C-C: vinyl radical ([CH]=C) + CC=CN[CH]NC(C)=O, 94.2
C-N: C=CC([NH])NC=CC + acetyl radical (C[C]=O), 98.2
C-H: [CH2]C(=O)NC(C=C)NC=CC + hydrogen atom ([H]), 98.2
C-N: C=CC([NH])NC(C)=O + [CH]=CC, 100.4
C-C: [CH]=CNC(C=C)NC(C)=O + methyl radical ([CH3]), 102.9
N-H: C=CC([N]C(C)=O)NC=CC + hydrogen atom ([H]), 106.5
C-H: C=CC(N[C]=CC)NC(C)=O + hydrogen atom ([H]), 107.6
C-H: C=[C]C(NC=CC)NC(C)=O + hydrogen atom ([H]), 109.7
C-H: [CH]=CC(NC=CC)NC(C)=O + hydrogen atom ([H]), 110.3
C-H: C=CC(NC=[C]C)NC(C)=O + hydrogen atom ([H]), 110.5